## Reaction energies, computed (gas phase, 298.15 K, ±2 kJ/mol)

reaction	type	reaction enthalpy (kJ/mol)	Gibbs energy of reaction (kJ/mol)
CS(=O)CC(O)(O)C(N)=O + water (O) → CSCC(O)(O)C(N)=O + hydrogen peroxide (OO)	reverse of the oxidation of the sulfur atom with hydrogen peroxide	221.5	212.8
CSC=C(O)C(N)=O + water (O) → CSCC(O)(O)C(N)=O	reverse of the loss of water	-61.7	-12.4
CCSC + NC(=O)C(O)O → CSCC(O)(O)C(N)=O + methane (C)	reverse of the exchange of groups with methane	-43.7	-30.6
NC(=O)C(O)(O)CSCCl + hydrogen chloride (Cl) → CSCC(O)(O)C(N)=O + chlorine (ClCl)	reverse of the chlorination of a saturated carbon	108.9	105.9
CSCC(O)(O)C(=O)O + ammonia (N) → CSCC(O)(O)C(N)=O + water (O)	reverse of the hydrolysis of the C(=O)-N bond	-24.3	-23.6
acetamide (CC(N)=O) + CSCC(O)O → CSCC(O)(O)C(N)=O + methane (C)	reverse of the exchange of groups with methane	-29.0	-12.5
CSC(Cl)C(O)(O)C(N)=O + hydrogen chloride (Cl) → CSCC(O)(O)C(N)=O + chlorine (ClCl)	reverse of the chlorination of a saturated carbon	104.7	102.3
CSC(Cl)C(O)(O)SC + hydrogen chloride (Cl) → CSCC(O)(O)SC + chlorine (ClCl)	reverse of the chlorination of a saturated carbon	103.8	100.5
dimethyl sulfide (CSC) + CSC(C)(O)O → CSCC(O)(O)SC + methane (C)	reverse of the exchange of groups with methane	-24.2	-15.3
CSC(O)(O)CS(C)=O + water (O) → CSCC(O)(O)SC + hydrogen peroxide (OO)	reverse of the oxidation of the sulfur atom with hydrogen peroxide	222.4	213.4
CCSC + CSC(O)O → CSCC(O)(O)SC + methane (C)	reverse of the exchange of groups with methane	-44.3	-31.4
CSCC(O)(O)S(C)=O + water (O) → CSCC(O)(O)SC + hydrogen peroxide (OO)	reverse of the oxidation of the sulfur atom with hydrogen peroxide	221.9	213.8
CSC=C(O)SC + water (O) → CSCC(O)(O)SC	reverse of the loss of water	-71.5	-19.5
CSC(O)(O)CSCCl + hydrogen chloride (Cl) → CSCC(O)(O)SC + chlorine (ClCl)	reverse of the chlorination of a saturated carbon	113.3	109.3
OC(O)CSCCl + hydrogen chloride (Cl) → CSCC(O)O + chlorine (ClCl)	reverse of the chlorination of a saturated carbon	115.0	111.7
CSC=CO + water (O) → CSCC(O)O	reverse of the loss of water	-57.3	-8.9
CSC(Cl)C(O)O + hydrogen chloride (Cl) → CSCC(O)O + chlorine (ClCl)	reverse of the chlorination of a saturated carbon	112.1	109.3
CS(=O)CC(O)O + water (O) → CSCC(O)O + hydrogen peroxide (OO)	reverse of the oxidation of the sulfur atom with hydrogen peroxide	220.4	212.4
CSCC(=O)O + hydrogen ([H][H]) → CSCC(O)O	reverse of the loss of hydrogen from the alcohol	-20.8	17.0
CCSC + OCO → CSCC(O)O + methane (C)	reverse of the exchange of groups with methane	-41.6	-32.4
CC(O)O + dimethyl sulfide (CSC) → CSCC(O)O + methane (C)	reverse of the exchange of groups with methane	-19.4	-11.0
N#CCC(O)=CCO + water (O) → N#CCC(O)(O)CCO	reverse of the loss of water	-70.8	-19.6
N#CCC(O)(O)C(Cl)CO + hydrogen chloride (Cl) → N#CCC(O)(O)CCO + chlorine (ClCl)	reverse of the chlorination of a saturated carbon	120.4	116.2
hydrogen cyanide (C#N) + CCC(O)(O)CCO → N#CCC(O)(O)CCO + methane (C)	reverse of the exchange of groups with methane	-40.7	-39.2
CCC#N + OCCC(O)O → N#CCC(O)(O)CCO + methane (C)	reverse of the exchange of groups with methane	-31.9	-21.8
NC(=O)CC(O)(O)CCO → N#CCC(O)(O)CCO + water (O)	reverse of the addition of water to the C≡N bond	79.8	30.7
N#CCC(O)(O)CC=O + hydrogen ([H][H]) → N#CCC(O)(O)CCO	reverse of the loss of hydrogen from the alcohol	-81.1	-44.2
N#CCC(O)(O)CC(O)Cl + hydrogen chloride (Cl) → N#CCC(O)(O)CCO + chlorine (ClCl)	reverse of the chlorination of a saturated carbon	137.7	132.5
N#CC=C(O)CCO + water (O) → N#CCC(O)(O)CCO	reverse of the loss of water	-50.5	-2.5
NC(=O)CC(O)O → N#CCC(O)O + water (O)	reverse of the addition of water to the C≡N bond	86.6	37.9
N#CCC(=O)O + hydrogen ([H][H]) → N#CCC(O)O	reverse of the loss of hydrogen from the alcohol	-25.2	12.2
acetonitrile (CC#N) + CC(O)O → N#CCC(O)O + methane (C)	reverse of the exchange of groups with methane	-2.1	3.0
N#CC(Cl)C(O)O + hydrogen chloride (Cl) → N#CCC(O)O + chlorine (ClCl)	reverse of the chlorination of a saturated carbon	92.4	90.1
N#CC=CO + water (O) → N#CCC(O)O	reverse of the loss of water	-47.7	-1.3
N#CCC(O)(O)Cl + hydrogen chloride (Cl) → N#CCC(O)O + chlorine (ClCl)	reverse of the chlorination of a saturated carbon	135.2	132.6
hydrogen cyanide (C#N) + CCC(O)O → N#CCC(O)O + methane (C)	reverse of the exchange of groups with methane	-36.4	-34.5
N#CCC(Cl)C(O)O + hydrogen chloride (Cl) → N#CCCC(O)O + chlorine (ClCl)	reverse of the chlorination of a saturated carbon	119.3	117.7
NC(=O)CCC(O)O → N#CCCC(O)O + water (O)	reverse of the addition of water to the C≡N bond	84.1	36.8
N#CCC=CO + water (O) → N#CCCC(O)O	reverse of the loss of water	-70.1	-21.6
hydrogen cyanide (C#N) + CCCC(O)O → N#CCCC(O)O + methane (C)	reverse of the exchange of groups with methane	-42.7	-38.7
CCCC#N + OCO → N#CCCC(O)O + methane (C)	reverse of the exchange of groups with methane	-32.7	-23.7
N#CC(Cl)CC(O)O + hydrogen chloride (Cl) → N#CCCC(O)O + chlorine (ClCl)	reverse of the chlorination of a saturated carbon	98.7	98.2
N#CCCC(=O)O + hydrogen ([H][H]) → N#CCCC(O)O	reverse of the loss of hydrogen from the alcohol	-10.9	28.4
ammonia (N) + O=C(O)CC(O)O → NC(=O)CC(O)O + water (O)	reverse of the hydrolysis of the C(=O)-N bond	-9.2	-9.6
NC(=O)C=CO + water (O) → NC(=O)CC(O)O	reverse of the loss of water	-31.7	17.2
CCC(N)=O + OCO → NC(=O)CC(O)O + methane (C)	reverse of the exchange of groups with methane	-45.3	-32.2
NC(=O)CC(O)(O)Cl + hydrogen chloride (Cl) → NC(=O)CC(O)O + chlorine (ClCl)	reverse of the chlorination of a saturated carbon	146.8	143.5
CCC(O)O + formamide (NC=O) → NC(=O)CC(O)O + methane (C)	reverse of the exchange of groups with methane	-46.9	-35.1
NC(=O)CC(=O)O + hydrogen ([H][H]) → NC(=O)CC(O)O	reverse of the loss of hydrogen from the alcohol	-19.3	18.8
NC(=O)C(Cl)C(O)O + hydrogen chloride (Cl) → NC(=O)CC(O)O + chlorine (ClCl)	reverse of the chlorination of a saturated carbon	114.7	111.4
NC(O)(O)C(Cl)C1CO1 + hydrogen chloride (Cl) → NC(O)(O)CC1CO1 + chlorine (ClCl)	reverse of the chlorination of a saturated carbon	112.5	109.7
NC(O)(O)CC1(Cl)CO1 + hydrogen chloride (Cl) → NC(O)(O)CC1CO1 + chlorine (ClCl)	reverse of the chlorination of a saturated carbon	131.2	125.0
NC(O)(O)CC(O)CO → NC(O)(O)CC1CO1 + water (O)	reverse of the opening of the epoxide with water	95.4	49.4
ethyloxirane (CCC1CO1) + NC(O)O → NC(O)(O)CC1CO1 + methane (C)	reverse of the exchange of groups with methane	-38.0	-27.0
NC(O)=CC1CO1 + water (O) → NC(O)(O)CC1CO1	reverse of the loss of water	-56.9	-10.6
CC(N)(O)O + methyloxirane (CC1CO1) → NC(O)(O)CC1CO1 + methane (C)	reverse of the exchange of groups with methane	-15.6	-6.7
NC(Cl)C(O)(O)CB(O)O + hydrogen chloride (Cl) → NCC(O)(O)CB(O)O + chlorine (ClCl)	reverse of the chlorination of a saturated carbon	143.1	140.3
NCC(O)=CB(O)O + water (O) → NCC(O)(O)CB(O)O	reverse of the loss of water	-52.7	-2.6
CCB(O)O + NCC(O)O → NCC(O)(O)CB(O)O + methane (C)	reverse of the exchange of groups with methane	-45.8	-32.7
NC=C(O)CB(O)O + water (O) → NCC(O)(O)CB(O)O	reverse of the loss of water	-71.5	-20.1
NCC(O)(O)C(Cl)B(O)O + hydrogen chloride (Cl) → NCC(O)(O)CB(O)O + chlorine (ClCl)	reverse of the chlorination of a saturated carbon	116.2	112.4
CC(O)(O)CB(O)O + methylamine (CN) → NCC(O)(O)CB(O)O + methane (C)	reverse of the exchange of groups with methane	-25.9	-16.4
NCCC(O)(O)Cl + hydrogen bromide (Br) → NCCC(O)(O)Br + hydrogen chloride (Cl)	reverse of the exchange of bromine for chlorine	-5.5	-5.4
NCC(Cl)C(O)(O)Br + hydrogen chloride (Cl) → NCCC(O)(O)Br + chlorine (ClCl)	reverse of the chlorination of a saturated carbon	117.1	113.9
NC(Cl)CC(O)(O)Br + hydrogen chloride (Cl) → NCCC(O)(O)Br + chlorine (ClCl)	reverse of the chlorination of a saturated carbon	130.0	127.8
CCCN + OC(O)Br → NCCC(O)(O)Br + methane (C)	reverse of the exchange of groups with methane	-67.4	-50.2
NCC=C(O)Br + water (O) → NCCC(O)(O)Br	reverse of the loss of water	-90.6	-42.1
CC(O)(O)Br + ethylamine (CCN) → NCCC(O)(O)Br + methane (C)	reverse of the exchange of groups with methane	-40.1	-25.2
NCCC(N)(O)O + hydrogen bromide (Br) → NCCC(O)(O)Br + ammonia (N)	reverse of the exchange of bromine for amino	-4.0	-5.8
NCC=C(O)O + hydrogen bromide (Br) → NCCC(O)(O)Br	reverse of the loss of hydrogen bromide	-74.6	-28.9
bromomethane (CBr) + CC(O)(O)B(O)O → OB(O)C(O)(O)CBr + methane (C)	reverse of the exchange of groups with methane	-20.9	-14.4
NCC(O)(O)B(O)O + hydrogen bromide (Br) → OB(O)C(O)(O)CBr + ammonia (N)	reverse of the exchange of bromine for amino	-11.8	-14.9
bromoethane (CCBr) + OB(O)C(O)O → OB(O)C(O)(O)CBr + methane (C)	reverse of the exchange of groups with methane	-37.4	-25.7
OB(O)C(O)(O)C(Cl)Br + hydrogen chloride (Cl) → OB(O)C(O)(O)CBr + chlorine (ClCl)	reverse of the chlorination of a saturated carbon	103.7	101.5
OB(O)C(O)=CBr + water (O) → OB(O)C(O)(O)CBr	reverse of the loss of water	-36.9	11.0
OB(O)C(O)(O)CCl + hydrogen bromide (Br) → OB(O)C(O)(O)CBr + hydrogen chloride (Cl)	reverse of the exchange of bromine for chlorine	-10.3	-10.0
CCB(O)O + OC(O)S → OB(O)CC(O)(O)S + methane (C)	reverse of the exchange of groups with methane	-43.9	-30.7
OB(O)C=C(O)S + water (O) → OB(O)CC(O)(O)S	reverse of the loss of water	-30.4	18.0
OB(O)C(Cl)C(O)(O)S + hydrogen chloride (Cl) → OB(O)CC(O)(O)S + chlorine (ClCl)	reverse of the chlorination of a saturated carbon	122.2	118.6
CB(O)O + CC(O)(O)S → OB(O)CC(O)(O)S + methane (C)	reverse of the exchange of groups with methane	-11.1	2.3